Geometry and vibrations, calculated (gas phase, Å, at the energy minimum)

C=CO[C@H](/C=C/[N+](=O)[O-])Oc1ccccc1, C11H11NO4:

Vibrational wavenumbers, cm⁻¹: 29, 34, 41, 50, 75, 98, 133, 152, 177, 222, 248, 268, 333, 375, 418, 472, 496, 519, 568, 620, 649, 674, 703, 704, 750, 767, 768, 839, 850, 871, 889, 904, 913, 968, 974, 982, 986, 1001, 1017, 1031, 1049, 1101, 1104, 1137, 1172, 1185, 1198, 1245, 1267, 1295, 1324, 1341, 1360, 1387, 1397, 1402, 1437, 1493, 1532, 1595, 1640, 1652, 1699, 1719, 3059, 3174, 3188, 3195, 3197, 3205, 3210, 3214, 3224, 3275, 3278
Zero-point energy: 129.4 kcal/mol
Entropy at 298.15 K (vibrations below 60 cm^-1 counted as 60): 519.7 J/(mol K)
Rotational constants (GHz): 0.831, 0.279, 0.226

27
C=CO[C@H](/C=C/[N+](=O)[O-])Oc1ccccc1 C11H11NO4
O 0.5352 -0.0993 0.0796
C -2.7685 -1.6714 -1.8573
H -1.6471 1.2876 0.9338
C -1.1450 1.3590 3.0225
H -3.6073 -1.0159 -2.0343
H -0.1910 1.6218 -0.7617
C -0.2557 0.9709 4.0141
C 0.8704 0.2270 3.6711
C 1.8778 -0.2275 -2.2450
H 0.2224 0.6604 -3.1506
N 2.5821 -0.4026 -3.5101
O 3.6750 -0.9498 -3.4349
H 2.4322 -0.5955 -1.4001
C -0.1117 0.5529 -0.9717
H -0.4386 1.2386 5.0443
H 1.5696 -0.0837 4.4341
C 1.1080 -0.1149 2.3485
C 0.2112 0.2870 1.3639
C -0.9263 1.0160 1.6893
H -2.0289 1.9254 3.2789
H -2.8792 -2.7288 -2.0317
C 0.6775 0.3325 -2.2262
O -1.4463 0.1336 -1.1432
O 2.0597 -0.0072 -4.5405
H 1.9804 -0.6841 2.0616
C -1.6074 -1.2032 -1.4179
H -0.7484 -1.8289 -1.2166

C=CO[C@H](/C=C\[N+](=O)[O-])Oc1ccccc1, C11H11NO4:

Vibrational wavenumbers, cm⁻¹: 20, 33, 50, 54, 72, 125, 160, 167, 224, 240, 257, 330, 344, 390, 419, 466, 515, 538, 586, 611, 636, 642, 701, 710, 717, 763, 778, 827, 835, 858, 865, 906, 933, 979, 984, 991, 995, 999, 1009, 1017, 1047, 1105, 1112, 1136, 1171, 1199, 1221, 1256, 1270, 1326, 1346, 1357, 1362, 1392, 1399, 1419, 1458, 1493, 1533, 1594, 1641, 1652, 1679, 1720, 3143, 3178, 3184, 3186, 3194, 3206, 3212, 3214, 3216, 3254, 3274
Zero-point energy: 129.9 kcal/mol
Entropy at 298.15 K (vibrations below 60 cm^-1 counted as 60): 509.6 J/(mol K)
Rotational constants (GHz): 0.916, 0.301, 0.272

27
C=CO[C@H](/C=C\[N+](=O)[O-])Oc1ccccc1 C11H11NO4
C -3.8544 -1.0166 -0.9300
C 0.9339 0.2441 -0.2174
C 2.3845 -0.0868 -0.4148
H 1.4813 1.3273 2.1371
C -3.2423 -0.1056 -0.0815
H -3.8337 0.4575 0.6264
H -1.0889 -2.0749 -2.5992
H -1.4164 0.8417 0.5214
N 3.0303 -1.0734 1.7650
O 0.2594 -0.5035 -1.1749
C -3.0799 -1.7261 -1.8444
H -4.9226 -1.1696 -0.8852
C -1.8658 0.1085 -0.1312
H 2.7445 0.1789 -1.4012
O 4.0077 -1.4971 2.3654
H 0.6452 3.5058 0.1031
H 0.5663 0.0349 0.7824
C 1.2297 2.2968 1.7370
C 3.2819 -0.6258 0.4035
H -3.5440 -2.4370 -2.5130
O 0.7521 1.6124 -0.5394
C 0.8788 2.5177 0.4707
H 1.2601 3.1431 2.4043
C -1.7088 -1.5306 -1.9017
H 4.3104 -0.7924 0.1322
C -1.1072 -0.6173 -1.0416
O 1.8978 -1.0121 2.2271

O/N=C(/Cc1ccccc1)C1CC1, C11H13NO:

Vibrational wavenumbers, cm⁻¹: 27, 54, 64, 81, 191, 240, 245, 279, 308, 337, 405, 411, 436, 471, 560, 609, 632, 685, 709, 729, 773, 802, 824, 843, 862, 900, 917, 938, 953, 990, 994, 1007, 1018, 1051, 1053, 1072, 1084, 1102, 1142, 1172, 1200, 1205, 1207, 1221, 1227, 1298, 1308, 1342, 1365, 1398, 1416, 1476, 1480, 1489, 1518, 1532, 1632, 1653, 1699, 3048, 3097, 3150, 3157, 3165, 3179, 3188, 3196, 3207, 3224, 3237, 3252, 3852
Zero-point energy: 136.6 kcal/mol
Entropy at 298.15 K (vibrations below 60 cm^-1 counted as 60): 452.5 J/(mol K)
Rotational constants (GHz): 1.383, 0.520, 0.439

26
O/N=C(/Cc1ccccc1)C1CC1 C11H13NO
C -1.1954 0.9221 -0.7420
C 0.3201 -1.5757 1.5495
C -1.0533 -0.6730 -2.7594
H 0.4540 -1.2704 -1.2466
H -2.1118 0.2883 1.0426
C 0.7511 0.7849 1.5141
C 1.9064 0.5832 2.2606
C -0.0547 -0.2936 1.1518
O -1.4839 2.9851 -1.5467
C 0.3027 -0.6763 -2.1341
C 2.2720 -0.6998 2.6551
H 2.5218 1.4286 2.5349
H 3.1704 -0.8551 3.2354
H -0.2973 -2.4209 1.2710
H -1.1308 -0.5958 -3.8323
C 1.4749 -1.7806 2.2972
C -0.5595 0.5562 -2.0220
H 1.1619 -0.6031 -2.7825
H 1.7508 -2.7817 2.5978
H 0.4676 1.7837 1.2098
N -1.6612 2.0863 -0.4747
H -1.6739 -1.0354 -0.0264
H -1.8813 3.7842 -1.1958
H -0.2875 1.3938 -2.6419
C -1.3340 -0.0777 0.3722
H -1.8291 -1.2572 -2.2875

CSc1cc([C@H](C)[C@H]2C[C@@H]3CCNC[C@H]3N2)ncn1, C14H22N4S:

Vibrational wavenumbers, cm⁻¹: 14, 44, 50, 68, 109, 130, 148, 154, 180, 199, 216, 221, 236, 243, 263, 320, 332, 342, 387, 410, 447, 453, 475, 492, 498, 532, 622, 640, 680, 720, 740, 765, 772, 789, 798, 806, 865, 874, 883, 897, 921, 969, 975, 983, 984, 990, 992, 994, 1001, 1017, 1042, 1088, 1098, 1120, 1122, 1132, 1147, 1150, 1174, 1181, 1190, 1211, 1230, 1250, 1258, 1272, 1295, 1308, 1317, 1322, 1327, 1338, 1351, 1354, 1359, 1362, 1372, 1389, 1406, 1410, 1414, 1421, 1465, 1480, 1481, 1490, 1491, 1493, 1496, 1498, 1502, 1506, 1518, 1564, 1621, 2961, 2985, 3013, 3016, 3022, 3023, 3038, 3044, 3047, 3064, 3066, 3090, 3092, 3094, 3117, 3145, 3162, 3169, 3182, 3193, 3463, 3512
Zero-point energy: 223.2 kcal/mol
Entropy at 298.15 K (vibrations below 60 cm^-1 counted as 60): 565.5 J/(mol K)
Rotational constants (GHz): 0.496, 0.228, 0.189

41
CSc1cc([C@H](C)[C@H]2C[C@@H]3CCNC[C@H]3N2)ncn1 C14H22N4S
N 2.9516 0.7493 1.0752
C -0.5363 -3.2532 -1.5894
C 2.6394 1.6726 0.1678
H 1.0997 2.9150 -0.7090
H 5.5416 1.6101 0.7057
H -2.3253 -3.9030 -0.8727
S 3.8811 2.2997 -0.8895
H 5.1308 0.3037 -0.4232
H -1.5994 1.6321 2.8185
H -1.1069 2.9375 0.0990
C 0.3635 1.6412 0.8629
C -1.0767 2.0681 0.7607
H -1.8494 -1.9406 -2.7104
H 6.1303 1.6722 -0.9755
H -0.5958 -2.5828 1.0724
H -2.9368 -1.4701 -0.5128
H 0.0215 -0.8537 -0.5681
H -2.9395 1.4331 -0.0239
C -0.9582 -0.8862 -1.0645
H -2.2829 -3.0480 1.2873
H -1.2761 -0.2691 1.5489
N 0.6728 0.7097 1.7892
C 1.3361 2.1599 0.0277
C -0.8828 -1.8873 -2.1985
H -0.6433 1.1944 -1.6941
H -0.1322 -1.6099 -2.9422
H -0.5445 -4.0315 -2.3521
N -1.4098 -3.6849 -0.4989
C -1.4266 0.5403 -1.3094
C 5.3117 1.3691 -0.3271
H 0.4813 -3.2066 -1.1907
H -2.2462 0.5435 -2.0307
C -1.6373 2.4669 2.1237
H -1.0662 3.2916 2.5495
H 2.1904 -0.4215 2.5809
H -2.6755 2.7802 2.0203
C -1.9470 0.9902 0.0898
N -2.0747 -0.2297 0.9211
C 1.9398 0.3250 1.8379
C -1.9642 -1.3434 -0.0155
C -1.5583 -2.6842 0.5597

CSc1cc([C@H](C)[C@H]2C[C@@H]3CCNC[C@@H]3N2)ncn1, C14H22N4S:

Vibrational wavenumbers, cm⁻¹: 13, 24, 38, 55, 70, 90, 145, 146, 156, 166, 186, 219, 222, 232, 258, 263, 331, 352, 387, 424, 438, 444, 458, 468, 506, 602, 602, 649, 671, 722, 741, 753, 768, 790, 797, 803, 844, 861, 880, 894, 912, 953, 983, 984, 990, 991, 998, 1001, 1005, 1035, 1046, 1061, 1070, 1114, 1130, 1134, 1148, 1163, 1167, 1174, 1194, 1220, 1231, 1251, 1256, 1274, 1287, 1297, 1310, 1327, 1327, 1341, 1346, 1353, 1360, 1373, 1383, 1389, 1398, 1403, 1406, 1410, 1454, 1465, 1480, 1488, 1490, 1491, 1495, 1502, 1511, 1514, 1523, 1567, 1620, 2960, 3009, 3024, 3029, 3038, 3042, 3044, 3050, 3056, 3061, 3064, 3080, 3087, 3104, 3120, 3132, 3163, 3170, 3181, 3200, 3517, 3543
Zero-point energy: 222.9 kcal/mol
Entropy at 298.15 K (vibrations below 60 cm^-1 counted as 60): 581.1 J/(mol K)
Rotational constants (GHz): 0.680, 0.160, 0.146

41
CSc1cc([C@H](C)[C@H]2C[C@@H]3CCNC[C@@H]3N2)ncn1 C14H22N4S
N -1.2783 2.4067 3.1436
H -1.6114 1.1824 -1.4072
H 2.4355 -0.1179 -1.9836
C 0.9670 -1.7193 -2.2094
H 1.0149 0.5127 0.1465
C -1.5531 1.1833 0.7063
S -0.6265 4.7874 2.1274
H -1.0347 3.0910 -0.1410
H -1.1947 -2.0669 -2.1672
C -1.0760 3.1009 2.0258
N 0.7490 0.1902 -0.7759
C 2.6135 -3.5248 -1.5528
H -1.7645 0.5529 3.8805
H -3.8595 0.4349 -0.5158
H -3.1735 -0.7246 -1.6551
C -1.2067 2.5203 0.7605
H 0.6522 -3.2256 -0.7071
C -3.0406 -0.2651 -0.6772
H 3.0253 -3.7093 -2.5469
H 0.6379 -3.8468 -2.3407
H 1.9857 -1.8414 0.4761
C -1.6949 0.4504 -0.6004
C 1.7641 -0.7027 -1.3480
H 4.0679 -2.0846 -1.5517
H -3.1022 -1.0373 0.0876
C -0.5286 -0.5235 -0.7619
H 1.3137 -1.6886 -3.2435
H 2.6942 -4.4614 -0.9973
H -1.6188 4.8521 4.3132
C 1.1415 -3.1388 -1.6803
N -1.7496 0.4664 1.8311
C -0.6289 5.0331 3.9075
C 2.6228 -1.4223 -0.3064
N 3.4252 -2.4900 -0.8865
H 3.2920 -0.7117 0.1809
H -0.5949 -1.2610 0.0514
C -1.6040 1.1208 2.9730
C -0.4867 -1.2413 -2.1044
H -0.7181 -0.5239 -2.8944
H 0.0878 4.3723 4.3837
H -0.3441 6.0713 4.0596

CSc1cc([C@H](C)[C@@H]2C[C@H]3CCNC[C@H]3N2)ncn1, C14H22N4S:

Vibrational wavenumbers, cm⁻¹: 17, 22, 38, 61, 77, 137, 146, 153, 181, 185, 204, 219, 229, 243, 263, 308, 334, 353, 381, 412, 441, 454, 459, 475, 499, 609, 615, 652, 654, 668, 740, 768, 786, 797, 803, 833, 860, 877, 883, 888, 899, 946, 966, 983, 987, 988, 992, 996, 1002, 1021, 1046, 1055, 1078, 1094, 1122, 1129, 1133, 1137, 1162, 1183, 1207, 1216, 1228, 1244, 1256, 1271, 1286, 1296, 1319, 1331, 1338, 1346, 1356, 1360, 1361, 1375, 1382, 1385, 1394, 1398, 1404, 1406, 1451, 1465, 1480, 1480, 1488, 1490, 1496, 1498, 1507, 1512, 1513, 1567, 1620, 3016, 3017, 3025, 3026, 3034, 3040, 3042, 3044, 3059, 3063, 3064, 3074, 3091, 3102, 3116, 3132, 3163, 3169, 3182, 3192, 3498, 3533
Zero-point energy: 223.1 kcal/mol
Entropy at 298.15 K (vibrations below 60 cm^-1 counted as 60): 572.0 J/(mol K)
Rotational constants (GHz): 0.690, 0.156, 0.142

41
CSc1cc([C@H](C)[C@@H]2C[C@H]3CCNC[C@H]3N2)ncn1 C14H22N4S
C -0.8205 -2.6774 1.0931
C -0.9680 -3.7861 -1.6041
H -1.2312 -5.1231 -0.0911
H 0.5779 -2.0281 2.4620
H -0.1006 -3.3223 -2.0796
H -0.9604 0.9061 1.6214
C -1.4668 -1.8641 -0.0259
C 0.1282 -3.7407 0.5295
C 2.4154 2.7465 -0.4938
H 0.9954 -3.2471 0.0810
H -1.5799 -3.1722 1.7061
C -0.1780 2.7933 0.0314
N 1.9678 1.8133 0.3316
H 1.8419 0.8312 2.8349
H 0.0493 6.6677 -2.9995
C 0.4103 3.7285 -0.8254
H -1.4144 -4.4508 -2.3433
N 1.7133 3.7129 -1.0957
H 1.0818 5.2346 -3.2422
H 0.5458 1.9216 3.3300
C 0.7601 0.9391 2.9102
C 0.3789 -0.6155 0.9551
H 1.3579 6.2958 -1.8480
H -2.8963 -3.2231 -0.8690
C -1.9764 -2.7203 -1.1807
H 0.3195 -1.2797 -1.1166
H 3.4758 2.7327 -0.7111
H -1.2378 2.8179 0.2439
H 0.3669 0.1824 3.5860
H 0.5043 -4.3673 1.3405
N -0.1507 -1.6428 1.8761
H -2.3025 -1.3119 0.4099
H -2.2366 -2.0861 -2.0322
N -0.4678 -4.5909 -0.4936
C -0.3611 -0.8623 -0.3747
C 0.1225 0.7842 1.5329
C 0.6463 1.8385 0.5980
S -0.6073 4.9471 -1.5586
H 1.4585 -0.7130 0.8132
H -0.7670 0.0576 -0.7954
C 0.6056 5.8742 -2.5065